Calculated positions (nm), relaxed molecules. Atoms in no particular order

H1: at (0.0681, -0.1692, 0.2508)
H2: at (0.0018, -0.0144, -0.0775)
H3: at (-0.3028, -0.1096, 0.1146)
C4: at (0.2595, 0.3593, -0.0112)
C5: at (0.0680, 0.0086, 0.1260)
C6: at (0.1206, 0.1619, -0.0532)
H7: at (0.1556, 0.0554, 0.3163)
H8: at (-0.1985, -0.3633, -0.3053)
H9: at (0.1130, 0.1912, -0.1569)
H10: at (-0.1850, 0.0123, 0.0659)
C11: at (0.0575, 0.0469, -0.0080)
C12: at (0.2072, 0.2019, 0.1692)
N13: at (0.3117, 0.4555, -0.0487)
H14: at (-0.2781, -0.2193, -0.3686)
C15: at (0.1451, 0.0861, 0.2131)
C16: at (-0.2024, -0.1519, -0.0636)
N17: at (-0.1094, -0.1649, 0.1587)
H18: at (0.2657, 0.2624, 0.2369)
C19: at (-0.2039, -0.0953, 0.0713)
C20: at (-0.1940, -0.2546, -0.3095)
C21: at (0.0057, -0.1148, 0.1801)
H22: at (-0.1021, -0.2263, -0.3606)
C23: at (-0.1981, -0.1980, -0.1750)
C24: at (0.1947, 0.2401, 0.0354)

SMILES: CC#CC/N=C\c1ccc(C#N)cc1

---

C1: at (0.1506, -0.0952, -0.5081)
H2: at (-0.0111, -0.1592, 0.3429)
C3: at (-0.0645, 0.0180, 0.2351)
C4: at (-0.1276, -0.0438, 0.0018)
C5: at (-0.0402, 0.1548, 0.2210)
H6: at (0.0683, -0.1530, -0.0160)
H7: at (0.1539, -0.2039, -0.5075)
C8: at (-0.1657, -0.0502, 0.1462)
H9: at (-0.1776, 0.0489, -0.2880)
H10: at (-0.0948, 0.2106, 0.1460)
C11: at (-0.0126, -0.0977, -0.0600)
C12: at (0.1007, 0.0107, 0.4118)
H13: at (0.0706, 0.3248, 0.2895)
C14: at (0.0531, 0.2188, 0.3014)
C15: at (0.0400, -0.0480, -0.4191)
C16: at (-0.0266, -0.0614, -0.1914)
O17: at (0.0608, -0.0917, -0.2923)
O18: at (-0.0543, 0.0183, -0.4528)
H19: at (0.1335, -0.0586, -0.6086)
H20: at (0.2459, -0.0589, -0.4702)
C21: at (0.1240, 0.1468, 0.3972)
H22: at (0.1554, -0.0460, 0.4858)
N23: at (-0.2048, 0.0203, -0.0852)
H24: at (-0.1765, -0.1542, 0.1771)
H25: at (-0.2632, -0.0025, 0.1565)
C26: at (0.0068, -0.0531, 0.3311)
N27: at (-0.1414, 0.0081, -0.2039)
H28: at (0.1968, 0.1966, 0.4598)

SMILES: CC(=O)Oc1cc(Cc2ccccc2)n[nH]1